Enthalpies of isomers (calculated, gas phase, 298.15 K, ±0.3 kcal/mol)

C11H19NO2S4:

isomer: enthalpy above the lowest of these (kcal/mol)
O=S(=O)(N[C@]12CCC[C@H]1CCS2)[C@H]1CCSCS1: 0.0
O=S(=O)(N[C@]12CCC[C@H]1CCS2)[C@@H]1CCSCS1: 0.2
O=S(=O)(N[C@]12CCC[C@@H]1CCS2)[C@H]1CCSCS1: 7.0
O=S(=O)(N[C@]12CCC[C@@H]1CCS2)[C@@H]1CCSCS1: 8.2

C11H13NO:

C=COC/C=C/c1ccc(N)cc1: 0.0
C=COC/C=C\c1ccc(N)cc1: 1.5

C13H13F3O2:

CO[C@H]1CC[C@@H](c2ccc(C(F)(F)F)cc2)C1=O: 0.0
CO[C@H]1CC[C@H](c2ccc(C(F)(F)F)cc2)C1=O: 1.1